## Geometry (computed, gas phase, Å, at the energy minimum)

11
C4H4F2O
H -0.3243 0.5370 -1.5205
C 0.2855 -0.3476 -1.3652
C 0.0340 -0.1041 1.1330
O -1.1875 1.6363 2.1330
H 0.2585 -0.4770 2.1234
C 0.5081 -0.7398 0.0562
H -1.0766 1.5322 0.1356
F 1.4902 -0.1355 -1.9575
C -0.8029 1.1092 1.1136
F -0.3014 -1.3824 -2.0219
H 1.1163 -1.6282 0.1702

Structure: O=C/C=C\C(F)F